Proton affinities (calculated, gas phase, 298.15 K, ±1.9 kJ/mol)

C=CC=NO:

ion formed: atom | proton affinity (kJ/mol)
- C=CC=[NH+]O: N | 852.2
- C=CC=N[OH2+]: O | 745.8

C=CC(Cl)OC(C)=N:

- C=CC(Cl)OC(C)=[NH2+]: N | 925.8
- C=CC(Cl)[OH+]C(C)=N: O | 755.3

OCC1COC(O)C1:

- OCC1COC([OH2+])C1: O | 874.4
- OCC1C[OH+]C(O)C1: O | 864.7